Conformers, computed (isolated molecules, atoms numbered as in the SMILES, hydrogens last, ±0.4 kJ/mol)

**FC(F)(F)O/C=C\C=N/CCl**

conformer	shape	ΔE (kJ/mol)
1	F1-C2-O5-C6 179°; C2-O5-C6-C7 179°; C6-C7-C8-N9 -177°; C8-N9-C10-Cl11 -74°	0.00
2	F1-C2-O5-C6 -60°; C2-O5-C6-C7 180°; C6-C7-C8-N9 180°; C8-N9-C10-Cl11 -180°	5.80
3	F1-C2-O5-C6 -59°; C2-O5-C6-C7 -170°; C6-C7-C8-N9 -52°; C8-N9-C10-Cl11 -139°	12.50
4	F1-C2-O5-C6 -179°; C2-O5-C6-C7 -171°; C6-C7-C8-N9 -51°; C8-N9-C10-Cl11 -41°	14.63

**O=C(O)[C@H](F)CC(F)F**

conformer	shape	ΔE (kJ/mol)
1	O1-C2-O3-H10 1°; O1-C2-C4-F5 9°; C2-C4-C6-C7 -179°; C4-C6-C7-F8 62°	0.00
2	O1-C2-O3-H10 -179°; O1-C2-C4-F5 177°; C2-C4-C6-C7 -177°; C4-C6-C7-F8 179°	2.18
3	O1-C2-O3-H10 -2°; O1-C2-C4-F5 -172°; C2-C4-C6-C7 67°; C4-C6-C7-F8 176°	2.41
4	O1-C2-O3-H10 -179°; O1-C2-C4-F5 176°; C2-C4-C6-C7 -73°; C4-C6-C7-F8 -59°	3.23
5	O1-C2-O3-H10 0°; O1-C2-C4-F5 148°; C2-C4-C6-C7 -71°; C4-C6-C7-F8 -171°	3.40

**CP(C)[C@H]1CC[C@H](N)C1**

conformer	shape	ΔE (kJ/mol)
1	C1-P2-C4-C5 173°; C6-C7-N8-H22 66°	0.00
2	C1-P2-C4-C5 168°; C6-C7-N8-H22 -177°	3.15
3	C1-P2-C4-C5 -47°; C6-C7-N8-H22 66°	4.34
4	C1-P2-C4-C5 73°; C6-C7-N8-H22 -173°	4.54
5	C1-P2-C4-C5 -67°; C6-C7-N8-H22 66°	5.28

**CC(C)COC(=O)CN(C)C**

conformer	shape	ΔE (kJ/mol)
1	C1-C2-C4-O5 -59°; C2-C4-O5-C6 -84°; C4-O5-C6-O7 -1°; O5-C6-C8-N9 -179°; C6-C8-N9-C10 64°	0.00
2	C1-C2-C4-O5 62°; C2-C4-O5-C6 -178°; C4-O5-C6-O7 0°; O5-C6-C8-N9 179°; C6-C8-N9-C10 -65°	0.18
3	C1-C2-C4-O5 -62°; C2-C4-O5-C6 -180°; C4-O5-C6-O7 0°; O5-C6-C8-N9 180°; C6-C8-N9-C10 65°	1.32
4	C1-C2-C4-O5 -175°; C2-C4-O5-C6 -105°; C4-O5-C6-O7 -1°; O5-C6-C8-N9 -178°; C6-C8-N9-C10 64°	1.47
5	C1-C2-C4-O5 -61°; C2-C4-O5-C6 -104°; C4-O5-C6-O7 0°; O5-C6-C8-N9 -176°; C6-C8-N9-C10 64°	2.42

**Cc1cc(N(O)/C=N\O)no1**

conformer	shape	ΔE (kJ/mol)
1	C3-C4-N5-O6 23°; C4-N5-O6-H16 -155°; C4-N5-C7-N8 177°; C7-N8-O9-H18 -180°; hydrogen bond O6-H···O9 1.94 Å	0.00
2	C3-C4-N5-O6 167°; C4-N5-O6-H16 -5°; C4-N5-C7-N8 -72°; C7-N8-O9-H18 -172°; hydrogen bond O6-H···N10 1.95 Å	13.11
3	C3-C4-N5-O6 -173°; C4-N5-O6-H16 -148°; C4-N5-C7-N8 173°; C7-N8-O9-H18 -180°; hydrogen bond O6-H···O9 2.02 Å	15.56
4	C3-C4-N5-O6 151°; C4-N5-O6-H16 50°; C4-N5-C7-N8 -66°; C7-N8-O9-H18 -173°	15.91

**O=C(O)C(O)C(=O)O**

conformer	shape	ΔE (kJ/mol)
1	O1-C2-O3-H9 -169°; O1-C2-C4-O5 12°; C2-C4-O5-H11 -7°; C2-C4-C6-O7 55°; C4-C6-O8-H12 2°; hydrogen bond O3-H···O7 1.88 Å; hydrogen bond O5-H···O1 2.01 Å; hydrogen bond O8-H···O5 1.94 Å	0.00
2	O1-C2-O3-H9 -178°; O1-C2-C4-O5 175°; C2-C4-O5-H11 117°; C2-C4-C6-O7 -113°; C4-C6-O8-H12 -178°; hydrogen bond O3-H···O5 1.90 Å; hydrogen bond O5-H···O7 2.00 Å	13.46
3	O1-C2-O3-H9 0°; O1-C2-C4-O5 -176°; C2-C4-O5-H11 132°; C2-C4-C6-O7 -137°; C4-C6-O8-H12 -12°; hydrogen bond O5-H···O7 2.01 Å; hydrogen bond O8-H···O1 1.85 Å	14.19
4	O1-C2-O3-H9 -2°; O1-C2-C4-O5 -39°; C2-C4-O5-H11 87°; C2-C4-C6-O7 -109°; C4-C6-O8-H12 -178°	19.04
5	O1-C2-O3-H9 -1°; O1-C2-C4-O5 -25°; C2-C4-O5-H11 59°; C2-C4-C6-O7 -95°; C4-C6-O8-H12 -177°	19.28